Calculated electron affinities of radicals (isolated molecules, 298.15 K, machine-learned potential, ±3 kJ/mol)

radical: anion | electron affinity (kJ/mol)
- C=C(COC=CCC[O])C1CC1: C=C(COC=CCC[O-])C1CC1 | 192
- C=CCC(C)(N)[C](C=C)C(=O)c1nnsc1C#N: C=CCC(C)(N)[C-](C=C)C(=O)c1nnsc1C#N | 253